Deprotonation enthalpies (computed, isolated molecules, 298.15 K, ±2 kJ/mol)

CC(=O)COC(=O)NCF:

{"ion_formed": "CC(=O)COC(=O)[N-]CF", "atom": "N", "deprotonation_enthalpy_kj_per_mol": 1447}
{"ion_formed": "CC(=O)[CH-]OC(=O)NCF", "atom": "C", "deprotonation_enthalpy_kj_per_mol": 1455}
{"ion_formed": "[CH2-]C(=O)COC(=O)NCF", "atom": "C", "deprotonation_enthalpy_kj_per_mol": 1496}

CC(=O)COC(=O)NCNC(C)=O:

{"ion_formed": "CC(=O)[CH-]OC(=O)NCNC(C)=O", "atom": "C", "deprotonation_enthalpy_kj_per_mol": 1441}
{"ion_formed": "CC(=O)COC(=O)[N-]CNC(C)=O", "atom": "N", "deprotonation_enthalpy_kj_per_mol": 1444}
{"ion_formed": "CC(=O)COC(=O)NC[N-]C(C)=O", "atom": "N", "deprotonation_enthalpy_kj_per_mol": 1450}
{"ion_formed": "[CH2-]C(=O)COC(=O)NCNC(C)=O", "atom": "C", "deprotonation_enthalpy_kj_per_mol": 1465}
{"ion_formed": "[CH2-]C(=O)NCNC(=O)OCC(C)=O", "atom": "C", "deprotonation_enthalpy_kj_per_mol": 1519}

CC(=O)COC(=O)NCO:

{"ion_formed": "CC(=O)COC(=O)[N-]CO", "atom": "N", "deprotonation_enthalpy_kj_per_mol": 1456}
{"ion_formed": "CC(=O)[CH-]OC(=O)NCO", "atom": "C", "deprotonation_enthalpy_kj_per_mol": 1459}
{"ion_formed": "[CH2-]C(=O)COC(=O)NCO", "atom": "C", "deprotonation_enthalpy_kj_per_mol": 1464}
{"ion_formed": "CC(=O)COC(=O)NC[O-]", "atom": "O", "deprotonation_enthalpy_kj_per_mol": 1502}

CC(=O)COC(=O)NCS:

{"ion_formed": "CC(=O)COC(=O)NC[S-]", "atom": "S", "deprotonation_enthalpy_kj_per_mol": 1420}
{"ion_formed": "CC(=O)COC(=O)[N-]CS", "atom": "N", "deprotonation_enthalpy_kj_per_mol": 1455}
{"ion_formed": "CC(=O)[CH-]OC(=O)NCS", "atom": "C", "deprotonation_enthalpy_kj_per_mol": 1483}
{"ion_formed": "[CH2-]C(=O)COC(=O)NCS", "atom": "C", "deprotonation_enthalpy_kj_per_mol": 1485}